Effects of one substituent (calculated, gas phase, 298.15 K, ±0.02 eV)

**Bond dissociation enthalpy**

| substituent | molecule | product | bond dissociation enthalpy (eV) |
| --- | --- | --- | --- |
| aminomethyl | CC(=O)NCC(O)CCN | [CH2]NC(C)=O + NCC[CH]O | 3.504 |
| mercapto | CC(=O)NCC(O)CS | [CH2]NC(C)=O + O[CH]CS | 3.525 |
| acetyl | CC(=O)CC(O)CNC(C)=O | CC(=O)C[CH]O + [CH2]NC(C)=O | 3.571 |
| ethyl | CCCC(O)CNC(C)=O | CCC[CH]O + [CH2]NC(C)=O | 3.583 |
| methoxy | COCC(O)CNC(C)=O | COC[CH]O + [CH2]NC(C)=O | 3.583 |
| formyl | CC(=O)NCC(O)CC=O | [CH2]NC(C)=O + O=CC[CH]O | 3.596 |
| fluoro | CC(=O)NCC(O)CF | [CH2]NC(C)=O + O[CH]CF | 3.603 |
| trifluoromethyl | CC(=O)NCC(O)CC(F)(F)F | [CH2]NC(C)=O + O[CH]CC(F)(F)F | 3.632 |

| substituent | molecule | product | bond dissociation enthalpy (eV) |
| --- | --- | --- | --- |
| phenyl | O=[N+]([O-])NCCc1ccccc1 | O=[N+]([O-])NC[CH]c1ccccc1 + [H] | 3.932 |
| ethynyl | C#CCCN[N+](=O)[O-] | C#C[CH]CN[N+](=O)[O-] + [H] | 3.943 |
| carboxy | O=C(O)CCN[N+](=O)[O-] | O=C(O)[CH]CN[N+](=O)[O-] + [H] | 4.150 |
| methoxycarbonyl | COC(=O)CCN[N+](=O)[O-] | COC(=O)[CH]CN[N+](=O)[O-] + [H] | 4.195 |
| methyl | CCCN[N+](=O)[O-] | C[CH]CN[N+](=O)[O-] + [H] | 4.318 |
| H | CCN[N+](=O)[O-] | [CH2]CN[N+](=O)[O-] + [H] | 4.454 |
| trifluoromethyl | O=[N+]([O-])NCCC(F)(F)F | O=[N+]([O-])NC[CH]C(F)(F)F + [H] | 4.483 |

**Proton affinity**

| substituent | molecule | product | proton affinity (eV) |
| --- | --- | --- | --- |
| cyano | N#Cc1ccnc(C2CC2)n1 | N#Cc1ccnc(C2CC2)[nH+]1 | 8.938 |
| chloro | Clc1ccnc(C2CC2)n1 | Clc1ccnc(C2CC2)[nH+]1 | 9.210 |
| ethynyl | C#Cc1ccnc(C2CC2)n1 | C#Cc1ccnc(C2CC2)[nH+]1 | 9.514 |
| methoxy | COc1ccnc(C2CC2)n1 | COc1ccnc(C2CC2)[nH+]1 | 9.525 |
| acetoxy | CC(=O)Oc1ccnc(C2CC2)n1 | CC(=O)Oc1ccnc(C2CC2)[nH+]1 | 9.721 |
| tert-butyl | CC(C)(C)c1ccnc(C2CC2)n1 | CC(C)(C)c1ccnc(C2CC2)[nH+]1 | 9.766 |
| phenyl | c1ccc(-c2ccnc(C3CC3)n2)cc1 | c1ccc(-c2ccnc(C3CC3)[nH+]2)cc1 | 9.870 |
| 2-oxopropyl | CC(=O)Cc1ccnc(C2CC2)n1 | CC(=O)Cc1ccnc(C2CC2)[nH+]1 | 9.904 |